# Calculated bonds broken and formed (isolated molecules, 298.15 K, bond dissociation enthalpies in kcal/mol, machine-learned potential, ±0.5 kcal/mol)

CC(C)[SiH2]CC#N + Br (hydrogen bromide) -> CC(C)Br + N#CC[SiH3]; broken C-Si in CC(C)[SiH2]CC#N 85.4, Br-H in Br (hydrogen bromide) 87.2; formed C-Br in CC(C)Br 71.2, Si-H in N#CC[SiH3] 93.1; ΔH 172.6 - 164.3 = 8.3 kcal/mol

CCC[SiH2]OC(F)(F)F + F (hydrogen fluoride) -> CCF + C[SiH2]OC(F)(F)F; broken C-C in CCC[SiH2]OC(F)(F)F 86.5, F-H in F (hydrogen fluoride) 136.3; formed C-F in CCF 113.1, C-H in C[SiH2]OC(F)(F)F 102.1; ΔH 222.8 - 215.2 = 7.6 kcal/mol